**Tautomers, calculated (isolated molecules, 298.15 K, ±0.014 to 0.04 eV)**

tautomer A,tautomer B,ΔH (A to B) (eV),ΔG (A to B) (eV),B at equilibrium (%)
O=[N+]([O-])CCCCCC1CC1,[O-][N+](O)=CCCCCC1CC1,0.472,0.483,<1
CCC(Br)C(N)=O,CCC(Br)C(=N)O,0.537,0.550,<1
CCC(Br)C(N)=O,CCC(Br)=C(N)O,0.975,0.959,<1
CSC1CC(C(C)(C)C)CCC1=O,CSC1CC(C(C)(C)C)CC=C1O,0.342,0.369,<1
CSC1CC(C(C)(C)C)CCC1=O,CSC1=C(O)CCC(C(C)(C)C)C1,0.187,0.202,<1
CC(=O)Nc1cccc(S(=O)(=O)NCC=O)c1,C=C(O)Nc1cccc(S(=O)(=O)NCC=O)c1,1.038,1.086,<1
CC(=O)Nc1cccc(S(=O)(=O)NCC=O)c1,CC(O)=Nc1cccc(S(=O)(=O)NC=CO)c1,0.622,0.665,<1
CC(=O)Nc1cccc(S(=O)(=O)NCC=O)c1,C=C(O)Nc1cccc(S(=O)(=O)NC=CO)c1,1.275,1.323,<1
CC(=O)Nc1cccc(S(=O)(=O)NCC=O)c1,CC(O)=Nc1cccc(S(=O)(=O)NCC=O)c1,0.335,0.385,<1
COC(=O)OCCC(=O)O,COC(=O)OCC=C(O)O,0.852,0.914,<1
NC(=O)c1cscc1Br,N=C(O)c1cscc1Br,0.498,0.520,<1
COCC(=O)ON=CP(C)C,COC=C(O)ON=CP(C)C,0.966,0.958,<1
CCC(=O)Nc1cccc(Cl)c1,CC=C(O)Nc1cccc(Cl)c1,1.049,1.050,<1
CCC(=O)Nc1cccc(Cl)c1,CCC(O)=Nc1cccc(Cl)c1,0.445,0.463,<1
CC(C)CNC(=O)OCC(C)(C)C,CC(C)CN=C(O)OCC(C)(C)C,0.848,0.836,<1
CN(CC=O)C(=O)CC=O,CN(C=CO)C(O)=CC=O,0.407,0.464,<1
CN(CC=O)C(=O)CC=O,CN(CC=O)C(O)=CC=O,0.087,0.117,1
CN(CC=O)C(=O)CC=O,CN(CC=O)C(=O)C=CO,-0.155,-0.108,99
CN(CC=O)C(=O)CC=O,CN(C=CO)C(=O)C=CO,0.213,0.261,<1
O=C(Oc1ccsc1)C1CCCCC1C(=O)Oc1nnno1,O=C(Oc1nnno1)C1CCCCC1=C(O)Oc1ccsc1,1.027,0.992,<1
O=C(Oc1ccsc1)C1CCCCC1C(=O)Oc1nnno1,OC(Oc1ccsc1)=C1CCCCC1=C(O)Oc1nnno1,1.671,1.684,<1
O=C(Oc1ccsc1)C1CCCCC1C(=O)Oc1nnno1,O=C(Oc1ccsc1)C1CCCCC1=C(O)Oc1nnno1,0.802,0.837,<1
COCC(=O)NCC(C)C,COC=C(O)NCC(C)C,1.162,1.180,<1
COCC(=O)NCC(C)C,COCC(O)=NCC(C)C,0.645,0.674,<1